## Bond dissociation enthalpy by substituent (computed, gas phase, 298.15 K, ±1.9 kJ/mol)

substituent: molecule | product | bond dissociation enthalpy (kJ/mol)
H: C=CCC(=O)CC=O | C=CC[C]=O + [CH2]C=O | 312.8
mercapto: C=CCC(=O)CC(=O)S | C=CC[C]=O + [CH2]C(=O)S | 322.7
trimethylsilyl: C=CCC(=O)CC(=O)[Si](C)(C)C | C=CC[C]=O + [CH2]C(=O)[Si](C)(C)C | 323.0
methoxy: C=CCC(=O)CC(=O)OC | C=CC[C]=O + [CH2]C(=O)OC | 328.4
phenoxy: C=CCC(=O)CC(=O)Oc1ccccc1 | C=CC[C]=O + [CH2]C(=O)Oc1ccccc1 | 330.5

propynyl: CC#CCC(=O)OOC(C)=O | CC#CCC([O])=O + CC([O])=O | 143.6
2-thienyl: CC(=O)OOC(=O)Cc1cccs1 | CC([O])=O + [O]C(=O)Cc1cccs1 | 144.8
methyl: CCC(=O)OOC(C)=O | CCC([O])=O + CC([O])=O | 147.2
methoxycarbonyl: COC(=O)CC(=O)OOC(C)=O | COC(=O)CC([O])=O + CC([O])=O | 148.5
cyano: CC(=O)OOC(=O)CC#N | CC([O])=O + N#CCC([O])=O | 149.8

4-chlorophenyl: NC(=S)Nc1ccc(Cl)cc1 | [NH2] + S=[C]Nc1ccc(Cl)cc1 | 384.7
4-methylphenyl: Cc1ccc(NC(N)=S)cc1 | Cc1ccc(N[C]=S)cc1 + [NH2] | 385.7
acetamido: CC(=O)NNC(N)=S | CC(=O)NN[C]=S + [NH2] | 391.5
cyano: N#CNC(N)=S | N#CN[C]=S + [NH2] | 417.5
methoxycarbonyl: COC(=O)NC(N)=S | COC(=O)N[C]=S + [NH2] | 422.8